A distorted molecule: calculated positions (Å), displacements from the relaxed shape (Å), forces (eV/Å, ±0.009) and work on the way back, half of force times distance (eV); atoms in the order of the SMILES, hydrogens last

# N#CCC(=O)C[C@H](O)C(N)=O

{"atoms": ["N", "C", "C", "C", "O", "C", "C", "O", "C", "N", "O", "H", "H", "H", "H", "H", "H", "H", "H"],
 "positions": [[3.966, -0.949, 0.498], [3.027, -0.388, 0.961], [1.858, 0.311, 1.391], [0.942, 0.692, 0.215], [0.374, 1.736, 0.23], [0.641, -0.377, -0.77], [-0.845, -0.386, -1.174], [-1.272, 0.808, -1.88], [-1.612, -0.485, 0.159], [-2.953, -0.083, -0.012], [-1.147, -1.024, 1.16], [1.233, -0.213, 2.005], [2.165, 1.258, 1.889], [1.249, -0.301, -1.662], [0.987, -1.257, -0.336], [-1.029, -1.22, -1.756], [-0.912, 1.549, -1.355], [-3.526, -0.148, 0.919], [-3.124, 0.452, -0.707]],
 "displacements": [[-0.009, -0.005, -0.119], [-0.015, -0.015, -0.032], [0.009, -0.04, -0.025], [0.003, -0.003, -0.034], [-0.049, -0.053, 0.048], [-0.008, 0.001, 0.001], [-0.014, -0.017, -0.047], [-0.049, 0.043, -0.008], [0.043, 0.034, 0.0], [-0.029, 0.002, -0.067], [0.03, -0.006, -0.005], [-0.028, 0.076, -0.075], [0.045, -0.005, -0.054], [0.014, -0.127, 0.007], [0.045, 0.096, 0.053], [0.023, 0.014, -0.003], [-0.042, 0.019, 0.041], [-0.018, -0.047, 0.048], [0.069, 0.005, 0.046]],
 "forces": [[-2.587, 1.577, 1.353], [3.251, -2.32, -1.563], [1.133, 3.178, -1.441], [0.664, -1.241, 0.492], [-0.833, 1.93, -0.101], [-0.301, 0.989, -1.476], [1.027, 2.8, 2.195], [0.686, -0.77, 0.521], [-2.2, -0.793, -0.461], [2.471, -5.513, 9.269], [-0.529, 0.862, -0.847], [-1.4, -1.72, 1.835], [-0.302, -0.652, -0.235], [0.222, 0.481, -0.295], [-0.03, -1.936, 0.672], [-0.645, -1.503, -1.269], [-0.147, -0.389, -0.269], [1.333, 0.529, -2.924], [-1.811, 4.492, -5.453]],
 "work": [[0.073], [-0.018], [0.04], [0.006], [0.033], [-0.001], [0.083], [0.035], [0.061], [0.352], [0.008], [0.115], [-0.001], [0.03], [0.076], [0.016], [0.006], [0.095], [0.177]]}

Sum of the work: 1.185 eV. Energy above the relaxed shape: 1.174 eV